**Calculated conformers (isolated molecules, atoms numbered as in the SMILES, hydrogens last, from a machine-learned potential, ±0.1 kcal/mol)**

N[C@H](O)[C@@H]1C[C@H]1OC(F)(F)F

conformer	shape	energy above the lowest (kcal/mol)
1	H12-N1-C2-O3 84°; N1-C2-O3-H15 36°; N1-C2-C4-C5 152°; C5-C6-O7-C8 156°; C6-O7-C8-F9 177°	0.00
2	H12-N1-C2-O3 -63°; N1-C2-O3-H15 66°; N1-C2-C4-C5 161°; C5-C6-O7-C8 159°; C6-O7-C8-F9 179°	0.32
3	H12-N1-C2-O3 82°; N1-C2-O3-H15 37°; N1-C2-C4-C5 151°; C5-C6-O7-C8 -87°; C6-O7-C8-F9 -57°	0.52
4	H12-N1-C2-O3 -64°; N1-C2-O3-H15 64°; N1-C2-C4-C5 158°; C5-C6-O7-C8 -86°; C6-O7-C8-F9 -57°	0.65
5	H12-N1-C2-O3 -63°; N1-C2-O3-H15 -78°; N1-C2-C4-C5 32°; C5-C6-O7-C8 157°; C6-O7-C8-F9 179°	0.88

N[C@H](O)[C@@H]1C[C@@H]1OC(F)(F)F

conformer	shape	energy above the lowest (kcal/mol)
1	H12-N1-C2-O3 -53°; N1-C2-O3-H15 -61°; N1-C2-C4-C5 150°; C5-C6-O7-C8 87°; C6-O7-C8-F9 58°; hydrogen bond O3-H···O7 2.14 Å	0.00
2	H12-N1-C2-O3 58°; N1-C2-O3-H15 174°; N1-C2-C4-C5 -97°; C5-C6-O7-C8 85°; C6-O7-C8-F9 -65°	0.13
3	H12-N1-C2-O3 -57°; N1-C2-O3-H15 177°; N1-C2-C4-C5 -76°; C5-C6-O7-C8 -173°; C6-O7-C8-F9 -60°	0.68
4	H12-N1-C2-O3 -52°; N1-C2-O3-H15 -66°; N1-C2-C4-C5 155°; C5-C6-O7-C8 176°; C6-O7-C8-F9 56°; hydrogen bond O3-H···O7 2.12 Å	0.94
5	H12-N1-C2-O3 -179°; N1-C2-O3-H15 -51°; N1-C2-C4-C5 29°; C5-C6-O7-C8 85°; C6-O7-C8-F9 58°; hydrogen bond N1-H···O7 2.17 Å	1.84